**Calculated enthalpies of isomers (isolated molecules, 298.15 K)**

C5H5F4NO2 (±0.5 kcal/mol)

isomer	enthalpy above the lowest of these (kcal/mol)
O=C1N[C@H](CF)[C@H]1OC(F)(F)F	2.6
NC(=O)[C@]1(F)C[C@H]1OC(F)(F)F	0.0
O=C(CCF)O/N=C/C(F)(F)F	30.9
O=C(CC(F)F)O/N=C/C(F)F	32.2

C5H9BrO2 (±0.18 kcal/mol)

isomer	enthalpy above the lowest of these (kcal/mol)
CO[C@H]1C[C@H](Br)CO1	0.0
CO[C@H]1C[C@@H](Br)CO1	0.2

C7H8N4O2S (±0.6 kcal/mol)

isomer	enthalpy above the lowest of these (kcal/mol)
Nc1ccc(NC(=S)N[N+](=O)[O-])cc1	79.4
CS(=O)(=O)c1cc(C#N)c(N)nc1N	0.0
CNc1c(C(=O)OC#N)n[nH]c1SC	45.3
Cc1snc(N(C)CC#N)c1[N+](=O)[O-]	92.2
O=[N+]([O-])[C@H]1CCCc2ncnnc2S1	101.0

C8H15NO (±0.2 kcal/mol)

isomer	enthalpy above the lowest of these (kcal/mol)
CO[C@]12CC[C@H]1CCNC2	0.0
CO[C@]12CC[C@@H]1CCNC2	9.1

C17H27BN2O2S (±0.3 kcal/mol)

isomer	enthalpy above the lowest of these (kcal/mol)
C[C@H]1CCSc2cccc(N[C@@H]3CC[C@@H](NCB(O)O)CC3)c21	0.0
C[C@H]1CCSc2cccc(N[C@@H]3CC[C@H](NCB(O)O)CC3)c21	5.9

C7H14N2O (±0.2 kcal/mol)

isomer	enthalpy above the lowest of these (kcal/mol)
NC[C@H]1CCC[C@H]1C(N)=O	1.2
NC[C@H]1CCC[C@@H]1C(N)=O	0.0